Calculated vibrations of N#Cc1nc(O)nc2ccnnc12, C7H3N5O (gas phase, harmonic):

Vibrational wavenumbers, cm⁻¹: 87, 129, 134, 182, 287, 303, 365, 416, 419, 452, 520, 524, 558, 573, 651, 680, 698, 769, 796, 837, 870, 912, 990, 1006, 1044, 1084, 1141, 1192, 1242, 1302, 1370, 1410, 1433, 1452, 1527, 1589, 1632, 1642, 2294, 3210, 3225, 3796
Zero-point energy: 64.0 kcal/mol
Entropy at 298.15 K (vibrations below 60 cm^-1 counted as 60): 399.5 J/(mol K)
Rotational constants (GHz): 1.111, 0.880, 0.491